**Enthalpies of homolysis, computed (isolated molecules, 298.15 K, from a machine-learned potential, ±0.02 eV)**

C=CCC=CC(=O)CC(C)(C)C:

| bond | radicals formed | enthalpy of homolysis (eV) |
| --- | --- | --- |
| C-C | vinyl radical ([CH]=C) + [CH2]C=CC(=O)CC(C)(C)C | 3.580 |
| C-C | allyl radical ([CH2]C=C) + [CH]=CC(=O)CC(C)(C)C | 3.740 |
| C-C | [CH]=CCC=C + CC(C)(C)C[C]=O | 4.133 |
| C-C | C=CCC=C[C]=O + [CH2]C(C)(C)C | 3.584 |
| C-C | [CH2]C(=O)C=CCC=C + tert-butyl radical (C[C](C)C) | 3.496 |
| C-C | C=CCC=CC(=O)C[C](C)C + methyl radical ([CH3]) | 3.739 |
| C-H | [CH]=CCC=CC(=O)CC(C)(C)C + hydrogen atom ([H]) | 4.824 |
| C-H | C=[C]CC=CC(=O)CC(C)(C)C + hydrogen atom ([H]) | 4.684 |
| C-H | C=C[CH]C=CC(=O)CC(C)(C)C + hydrogen atom ([H]) | 3.165 |
| C-H | C=CC[C]=CC(=O)CC(C)(C)C + hydrogen atom ([H]) | 4.681 |
| C-H | C=CCC=[C]C(=O)CC(C)(C)C + hydrogen atom ([H]) | 4.739 |
| C-H | C=CCC=CC(=O)[CH]C(C)(C)C + hydrogen atom ([H]) | 3.969 |
| C-H | [CH2]C(C)(C)CC(=O)C=CCC=C + hydrogen atom ([H]) | 4.454 |

C=CCC=CC(=O)CC(F)(F)F:

| bond | radicals formed | enthalpy of homolysis (eV) |
| --- | --- | --- |
| C-C | vinyl radical ([CH]=C) + [CH2]C=CC(=O)CC(F)(F)F | 3.585 |
| C-C | allyl radical ([CH2]C=C) + [CH]=CC(=O)CC(F)(F)F | 3.782 |
| C-C | [CH]=CCC=C + O=[C]CC(F)(F)F | 4.233 |
| C-C | C=CCC=C[C]=O + [CH2]C(F)(F)F | 3.594 |
| C-C | [CH2]C(=O)C=CCC=C + F[C](F)F | 4.013 |
| C-F | C=CCC=CC(=O)C[C](F)F + fluorine atom ([F]) | 5.480 |
| C-H | [CH]=CCC=CC(=O)CC(F)(F)F + hydrogen atom ([H]) | 4.828 |
| C-H | C=[C]CC=CC(=O)CC(F)(F)F + hydrogen atom ([H]) | 4.704 |
| C-H | C=C[CH]C=CC(=O)CC(F)(F)F + hydrogen atom ([H]) | 3.164 |
| C-H | C=CC[C]=CC(=O)CC(F)(F)F + hydrogen atom ([H]) | 4.672 |
| C-H | C=CCC=[C]C(=O)CC(F)(F)F + hydrogen atom ([H]) | 4.737 |
| C-H | C=CCC=CC(=O)[CH]C(F)(F)F + hydrogen atom ([H]) | 4.255 |

C=CCC=CC(=O)CF:

| bond | radicals formed | enthalpy of homolysis (eV) |
| --- | --- | --- |
| C-C | vinyl radical ([CH]=C) + [CH2]C=CC(=O)CF | 3.565 |
| C-C | allyl radical ([CH2]C=C) + [CH]=CC(=O)CF | 3.822 |
| C-C | [CH]=CCC=C + O=[C]CF | 4.253 |
| C-C | C=CCC=C[C]=O + [CH2]F | 3.572 |
| C-F | [CH2]C(=O)C=CCC=C + fluorine atom ([F]) | 4.534 |
| C-H | [CH]=CCC=CC(=O)CF + hydrogen atom ([H]) | 4.838 |
| C-H | C=[C]CC=CC(=O)CF + hydrogen atom ([H]) | 4.699 |
| C-H | C=C[CH]C=CC(=O)CF + hydrogen atom ([H]) | 3.147 |
| C-H | C=CC[C]=CC(=O)CF + hydrogen atom ([H]) | 4.700 |
| C-H | C=CCC=[C]C(=O)CF + hydrogen atom ([H]) | 4.736 |
| C-H | C=CCC=CC(=O)[CH]F + hydrogen atom ([H]) | 3.922 |

C=CCC=CC(=O)CNC(C)=O:

| bond | radicals formed | enthalpy of homolysis (eV) |
| --- | --- | --- |
| C-C | vinyl radical ([CH]=C) + [CH2]C=CC(=O)CNC(C)=O | 3.601 |
| C-C | allyl radical ([CH2]C=C) + [CH]=CC(=O)CNC(C)=O | 3.800 |
| C-C | [CH]=CCC=C + CC(=O)NC[C]=O | 4.337 |
| C-C | C=CCC=C[C]=O + [CH2]NC(C)=O | 3.415 |
| C-N | [CH2]C(=O)C=CCC=C + CC([NH])=O | 4.000 |
| C-N | C=CCC=CC(=O)C[NH] + acetyl radical (C[C]=O) | 4.236 |
| C-C | C=CCC=CC(=O)CN[C]=O + methyl radical ([CH3]) | 3.861 |
| C-H | [CH]=CCC=CC(=O)CNC(C)=O + hydrogen atom ([H]) | 4.850 |
| C-H | C=[C]CC=CC(=O)CNC(C)=O + hydrogen atom ([H]) | 4.696 |
| C-H | C=C[CH]C=CC(=O)CNC(C)=O + hydrogen atom ([H]) | 3.259 |
| C-H | C=CC[C]=CC(=O)CNC(C)=O + hydrogen atom ([H]) | 4.677 |
| C-H | C=CCC=[C]C(=O)CNC(C)=O + hydrogen atom ([H]) | 4.783 |
| C-H | C=CCC=CC(=O)[CH]NC(C)=O + hydrogen atom ([H]) | 3.492 |
| N-H | C=CCC=CC(=O)C[N]C(C)=O + hydrogen atom ([H]) | 4.757 |
| C-H | [CH2]C(=O)NCC(=O)C=CCC=C + hydrogen atom ([H]) | 4.270 |

C=CCC=CC(=O)COC:

| bond | radicals formed | enthalpy of homolysis (eV) |
| --- | --- | --- |
| C-C | vinyl radical ([CH]=C) + [CH2]C=CC(=O)COC | 3.563 |
| C-C | allyl radical ([CH2]C=C) + [CH]=CC(=O)COC | 3.774 |
| C-C | [CH]=CCC=C + COC[C]=O | 4.181 |
| C-C | C=CCC=C[C]=O + [CH2]OC | 3.383 |
| C-O | [CH2]C(=O)C=CCC=C + methoxy radical (C[O]) | 3.399 |
| C-O | C=CCC=CC(=O)C[O] + methyl radical ([CH3]) | 3.594 |
| C-H | [CH]=CCC=CC(=O)COC + hydrogen atom ([H]) | 4.826 |
| C-H | C=[C]CC=CC(=O)COC + hydrogen atom ([H]) | 4.705 |
| C-H | C=C[CH]C=CC(=O)COC + hydrogen atom ([H]) | 3.240 |
| C-H | C=CC[C]=CC(=O)COC + hydrogen atom ([H]) | 4.687 |
| C-H | C=CCC=[C]C(=O)COC + hydrogen atom ([H]) | 4.741 |
| C-H | C=CCC=CC(=O)[CH]OC + hydrogen atom ([H]) | 3.625 |
| C-H | [CH2]OCC(=O)C=CCC=C + hydrogen atom ([H]) | 4.188 |

C=CCC=CC(=O)COC(C)=O:

| bond | radicals formed | enthalpy of homolysis (eV) |
| --- | --- | --- |
| C-C | vinyl radical ([CH]=C) + [CH2]C=CC(=O)COC(C)=O | 3.631 |
| C-C | allyl radical ([CH2]C=C) + [CH]=CC(=O)COC(C)=O | 3.760 |
| C-C | [CH]=CCC=C + CC(=O)OC[C]=O | 4.235 |
| C-C | C=CCC=C[C]=O + [CH2]OC(C)=O | 3.524 |
| C-O | [CH2]C(=O)C=CCC=C + CC([O])=O | 3.557 |
| C-O | C=CCC=CC(=O)C[O] + acetyl radical (C[C]=O) | 4.313 |
| C-C | C=CCC=CC(=O)CO[C]=O + methyl radical ([CH3]) | 4.162 |
| C-H | [CH]=CCC=CC(=O)COC(C)=O + hydrogen atom ([H]) | 4.828 |
| C-H | C=[C]CC=CC(=O)COC(C)=O + hydrogen atom ([H]) | 4.696 |
| C-H | C=C[CH]C=CC(=O)COC(C)=O + hydrogen atom ([H]) | 3.180 |
| C-H | C=CC[C]=CC(=O)COC(C)=O + hydrogen atom ([H]) | 4.686 |
| C-H | C=CCC=[C]C(=O)COC(C)=O + hydrogen atom ([H]) | 4.739 |
| C-H | C=CCC=CC(=O)[CH]OC(C)=O + hydrogen atom ([H]) | 4.020 |
| C-H | [CH2]C(=O)OCC(=O)C=CCC=C + hydrogen atom ([H]) | 4.305 |

C=CCC=CC(=O)CS:

| bond | radicals formed | enthalpy of homolysis (eV) |
| --- | --- | --- |
| C-C | vinyl radical ([CH]=C) + [CH2]C=CC(=O)CS | 3.594 |
| C-C | allyl radical ([CH2]C=C) + [CH]=CC(=O)CS | 3.764 |
| C-C | [CH]=CCC=C + O=[C]CS | 4.207 |
| C-C | C=CCC=C[C]=O + [CH2]S | 3.305 |
| C-S | [CH2]C(=O)C=CCC=C + sulfanyl radical ([SH]) | 2.978 |
| C-H | [CH]=CCC=CC(=O)CS + hydrogen atom ([H]) | 4.840 |
| C-H | C=[C]CC=CC(=O)CS + hydrogen atom ([H]) | 4.693 |
| C-H | C=C[CH]C=CC(=O)CS + hydrogen atom ([H]) | 3.285 |
| C-H | C=CC[C]=CC(=O)CS + hydrogen atom ([H]) | 4.653 |
| C-H | C=CCC=[C]C(=O)CS + hydrogen atom ([H]) | 4.748 |
| C-H | C=CCC=CC(=O)[CH]S + hydrogen atom ([H]) | 3.560 |
| S-H | C=CCC=CC(=O)C[S] + hydrogen atom ([H]) | 3.783 |

C=CCC=CC(=O)CS(C)(=O)=O:

| bond | radicals formed | enthalpy of homolysis (eV) |
| --- | --- | --- |
| C-C | vinyl radical ([CH]=C) + [CH2]C=CC(=O)CS(C)(=O)=O | 3.623 |
| C-C | allyl radical ([CH2]C=C) + [CH]=CC(=O)CS(C)(=O)=O | 3.827 |
| C-C | [CH]=CCC=C + CS(=O)(=O)C[C]=O | 4.383 |
| C-C | C=CCC=C[C]=O + [CH2]S(C)(=O)=O | 3.732 |
| C-S | [CH2]C(=O)C=CCC=C + C[S](=O)=O | 2.889 |
| C-S | C=CCC=CC(=O)C[S](=O)=O + methyl radical ([CH3]) | 3.226 |
| C-H | [CH]=CCC=CC(=O)CS(C)(=O)=O + hydrogen atom ([H]) | 4.860 |
| C-H | C=[C]CC=CC(=O)CS(C)(=O)=O + hydrogen atom ([H]) | 4.694 |
| C-H | C=C[CH]C=CC(=O)CS(C)(=O)=O + hydrogen atom ([H]) | 3.199 |
| C-H | C=CC[C]=CC(=O)CS(C)(=O)=O + hydrogen atom ([H]) | 4.666 |
| C-H | C=CCC=[C]C(=O)CS(C)(=O)=O + hydrogen atom ([H]) | 4.877 |
| C-H | C=CCC=CC(=O)[CH]S(C)(=O)=O + hydrogen atom ([H]) | 4.303 |
| C-H | [CH2]S(=O)(=O)CC(=O)C=CCC=C + hydrogen atom ([H]) | 4.537 |